**Calculated geometry (gas phase, Å, at the energy minimum)**

41
C10H19BN6O5
C -2.701 -0.117 3.377
C -0.543 0.043 0.901
H -0.567 -2.470 -2.136
H -3.579 -1.059 6.217
N 1.731 -0.373 -3.169
H 1.594 -2.067 -1.954
H -0.163 1.069 0.859
H -3.077 1.234 5.136
O 4.360 2.364 -0.343
H -0.102 1.672 -1.478
H 1.933 1.702 -3.462
C -2.046 0.090 1.116
O 3.937 0.595 -1.831
N -1.224 -0.798 -3.065
O -0.406 -0.572 -0.384
N -2.791 -1.462 3.284
B 3.492 1.609 -1.059
C 1.918 1.992 -0.892
H -1.760 -0.615 -2.224
H 0.064 -0.263 2.939
N -3.298 -0.898 5.267
N -0.222 -1.785 -2.800
C 0.858 1.180 -1.622
H -0.206 -1.756 2.030
C 0.188 -0.743 1.970
C 0.986 -1.208 -2.243
H 1.256 -0.785 1.758
O -2.359 0.701 2.369
O 1.581 2.898 -0.150
C 1.180 0.992 -3.111
N -3.160 -1.938 4.450
H 1.639 -0.412 -0.355
H -2.463 -0.914 1.064
H 0.277 1.102 -3.705
H 1.719 -0.766 -4.101
H 5.264 2.077 -0.487
C 0.799 -0.258 -1.042
C -3.023 0.278 4.654
H 3.254 0.122 -2.360
H -1.837 -1.179 -3.771
H -2.501 0.717 0.352

Structure: C[C@H](COc1c[nH]nn1)O[C@H]1[C@@H](NN)NC[C@@H]1C(=O)B(O)O

41
C10H19BN6O5
C 2.237 -1.508 1.002
O 3.175 -1.735 -2.358
N 0.086 0.582 1.560
C -1.207 2.283 -1.583
H 0.617 -2.636 1.492
N -2.670 2.627 0.698
C -1.804 0.037 -2.452
H -1.737 -1.039 -2.300
N 0.941 -1.693 1.662
O -0.677 3.075 -0.524
H -0.996 -1.126 1.165
H 0.382 -0.226 3.363
H 2.798 -2.442 1.027
H 0.755 -4.914 -0.662
C 0.021 -0.755 1.022
H -0.191 4.271 2.086
O 2.288 -4.334 -2.465
H -2.307 3.835 3.491
N 0.002 0.637 2.980
H 0.933 1.054 1.272
H -2.859 0.296 -2.529
H -0.983 0.668 3.212
H 2.890 -3.826 -3.024
H -0.575 2.508 -2.440
C 1.962 -1.003 -0.438
N -3.115 2.871 1.911
H -1.681 0.597 -0.369
C 2.379 -2.012 -1.471
H -2.235 2.580 -1.794
N -2.160 3.553 2.539
B 1.837 -3.533 -1.479
H 2.481 -0.070 -0.654
H 2.823 -0.764 1.540
H -1.310 0.281 -3.393
C 0.445 -0.742 -0.469
C -1.433 3.154 0.579
C -1.158 0.796 -1.306
O 0.976 -3.988 -0.530
O 0.219 0.455 -1.165
C -1.078 3.766 1.757
H -0.070 -1.579 -0.957

Structure: C[C@H](COc1c[nH]nn1)O[C@@H]1[C@H](NN)NC[C@H]1C(=O)B(O)O

41
C17H21NO2
C -0.036 0.556 1.740
H 1.715 1.317 0.724
C -2.301 -2.528 -1.472
H -1.051 6.387 0.429
C 1.600 -1.149 1.481
C -1.835 2.136 2.070
H 3.481 -2.481 0.085
H 1.032 -1.387 -2.715
H 2.365 -0.416 1.749
C 0.465 -2.314 -2.629
C -1.308 -1.434 -1.015
H -1.898 0.096 2.710
C 0.538 4.947 0.158
H -1.267 -3.955 -0.171
H 1.189 5.650 -0.349
H 1.174 -0.573 -0.539
C -0.164 -2.452 -1.255
C -1.333 0.877 2.222
H -1.407 -1.234 0.051
H -2.822 2.378 2.440
O 0.808 -2.578 -0.232
H -2.524 4.738 1.592
H 1.808 -2.081 2.003
C -1.539 4.462 1.236
H -1.085 -4.410 -1.885
H 3.047 -1.937 -1.535
C 1.609 -1.427 -0.012
H 3.643 -0.770 -0.347
H 1.130 -3.156 -2.822
O 0.331 -0.730 1.961
H -2.534 -2.453 -2.532
H -3.227 -2.618 -0.912
C -1.204 -3.580 -1.190
H -0.309 -2.300 -3.396
C 0.220 2.823 0.949
C 0.728 1.510 1.114
C -0.733 5.369 0.599
N 1.015 3.731 0.316
H -1.281 -0.496 -1.568
C -1.073 3.146 1.427
C 3.034 -1.664 -0.482

Structure: C[C@H](COc1ccc2cccnc2c1)OC1(C)CCC1

29
C11H15NO2
C 0.881 3.054 -1.972
H -0.685 -1.183 -1.785
C -1.741 -2.005 0.410
C 2.779 2.126 -0.836
C 2.256 3.034 -1.743
C -0.977 -1.391 1.589
H -1.024 2.184 -1.462
C 0.188 -0.544 1.111
H -2.258 -1.217 -0.138
C 1.951 1.234 -0.154
N -0.488 -2.159 -1.666
H 0.233 -2.577 -2.227
H -2.746 -1.216 2.821
H 2.382 0.537 0.547
H 0.458 3.760 -2.673
O -0.372 -3.873 -0.195
H -1.401 -0.206 3.353
C -1.922 -0.592 2.477
C 0.580 1.261 -0.392
H 0.673 -0.050 1.957
H -2.338 0.252 1.930
H 0.930 -1.163 0.598
C 0.045 2.175 -1.302
H -2.482 -2.705 0.792
C -0.811 -2.780 -0.498
H -0.541 -2.210 2.165
H 2.906 3.721 -2.266
H 3.843 2.099 -0.648
O -0.320 0.434 0.209

Structure: C[C@H](COc1ccccc1)CC(N)=O

42
C17H18N4O3
H -4.796 2.187 3.900
H 5.098 -1.614 -1.541
O 2.813 -2.524 1.681
H -3.071 -2.090 -0.564
C 4.472 -0.740 -1.701
C 1.329 -2.160 0.090
N 3.508 -1.965 0.619
H -1.051 -2.580 0.829
H -0.185 -0.198 0.982
C 2.626 -1.741 -0.319
C -2.097 -2.263 -1.017
C -1.096 -0.472 0.446
C -2.477 0.851 1.831
H -2.006 -1.637 -1.904
H 0.861 -3.040 2.100
H 4.692 -0.315 -2.679
C 2.143 0.084 -1.925
C -2.041 3.181 2.211
C 0.717 2.211 -2.387
C 1.509 -2.632 1.347
O -2.227 -0.377 1.289
H -1.200 0.194 -0.416
C -3.596 0.929 2.661
H -4.186 0.038 2.822
H -1.428 4.054 2.032
H -0.823 1.940 0.958
C -3.928 2.134 3.259
N 1.974 0.395 -3.222
C -1.693 1.977 1.598
H 4.708 -0.009 -0.929
C 1.251 1.476 -3.446
N 1.660 0.770 -0.891
H -2.020 -3.306 -1.315
C -1.012 -1.909 -0.033
N 0.925 1.856 -1.127
H -3.410 4.208 3.507
H 0.113 3.093 -2.544
H 1.084 1.765 -4.475
H 2.776 -1.843 -2.423
O 0.242 -2.071 -0.712
C -3.151 3.270 3.038
C 2.994 -1.125 -1.630

Structure: C[C@H](c1nccnn1)c1nocc1O[C@H](C)COc1ccccc1

42
C17H18N4O3
H -1.169 -1.344 -2.497
H 1.456 2.784 2.178
C 1.756 1.043 1.036
H 0.313 -0.910 -1.605
C -1.907 -1.733 1.486
O -0.082 1.628 -1.414
H 1.881 4.450 0.409
H -0.072 -4.942 0.378
O -2.191 3.110 1.019
H 2.077 3.166 -0.798
C -1.333 -1.810 0.216
H 2.751 -2.487 0.745
C 1.355 2.499 1.129
H 0.896 -1.798 2.327
C 1.426 -1.072 1.724
N -0.949 3.170 1.635
C -2.056 2.521 -0.190
H -1.070 -4.812 2.639
C -0.737 -0.649 -1.769
C 2.447 -1.455 0.850
C -1.144 -3.974 1.962
N 2.735 0.714 0.200
H -2.961 2.390 -0.754
H 3.251 3.327 0.501
N 1.070 0.193 1.823
O -1.456 -0.693 -0.551
C -0.102 2.621 0.804
C -0.808 0.767 -2.295
H -2.254 -2.743 3.333
H -2.399 -0.816 1.777
N 3.089 -0.573 0.104
H -0.233 -3.044 -1.170
C -0.584 -4.044 0.695
C -0.674 -2.967 -0.188
C -0.150 0.876 -3.651
H 0.896 0.581 -3.582
H -1.851 1.086 -2.345
C -0.757 2.191 -0.384
H -0.195 1.903 -4.005
C -1.812 -2.811 2.349
C 2.197 3.420 0.253
H -0.651 0.233 -4.374

Structure: C[C@H](c1nccnn1)c1nocc1O[C@@H](C)COc1ccccc1